Molecules in contact (calculated, isolated molecules, best geometry found, against the relaxed molecules far apart, from a machine-learned potential, ±0.4 kJ/mol)

| pair | interaction energy (kJ/mol) |
| --- | --- |
| CS(=O)(=O)C=S with C#N (hydrogen cyanide) | -21.1 |
| C#CCS with CC(N)=O (acetamide) | -25.0 |
| C=CCC(N)=S with N (ammonia) | -30.2 |
| O=CNC(=O)O with c1ccoc1 (furan) | -31.6 |
| FC(F)[C@@H]1CS1 with CC(N)=O (acetamide) | -35.0 |
| [NH4+] (ammonium) with Cl (hydrogen chloride) | -35.3 |